Deprotonation enthalpies (computed, gas phase, 298.15 K, from a machine-learned potential, ±0.5 kcal/mol)

**CNC(=O)C(N)CF**

ion formed: atom, deprotonation enthalpy (kcal/mol)
C[N-]C(=O)C(N)CF: N, 354.5
CNC(=O)[C-](N)CF: C, 367.2
CNC(=O)C([NH-])CF: N, 374.9

**CC(=O)COCC1CC1**

[CH2-]C(=O)COCC1CC1: C, 363.7
CC(=O)[CH-]OCC1CC1: C, 364.7